# Computed enthalpies of homolysis (gas phase, 298.15 K, ±0.5 kcal/mol)

## CSCC(N)S(C)(=O)=O

bond  radicals formed                              enthalpy of homolysis (kcal/mol)
C-S   CSC[CH]N + C[S](=O)=O                        64.5
C-S   CSCC(N)[S](=O)=O + methyl radical ([CH3])    68.5
C-S   C[S] + [CH2]C(N)S(C)(=O)=O                   72.8
C-C   [CH2]SC + CS(=O)(=O)[CH]N                    73.7
C-S   methyl radical ([CH3]) + CS(=O)(=O)C(N)C[S]  74.0
C-H   CSC[C](N)S(C)(=O)=O + hydrogen atom ([H])    86.3
C-N   CSC[CH]S(C)(=O)=O + amino radical ([NH2])    88.0
C-H   CS[CH]C(N)S(C)(=O)=O + hydrogen atom ([H])   91.8
C-H   [CH2]SCC(N)S(C)(=O)=O + hydrogen atom ([H])  94.1
N-H   CSCC([NH])S(C)(=O)=O + hydrogen atom ([H])   103.4
C-H   [CH2]S(=O)(=O)C(N)CSC + hydrogen atom ([H])  104.3

## FC=S

bond  radicals formed               enthalpy of homolysis (kcal/mol)
C-H   F[C]=S + hydrogen atom ([H])  98.7
C-F   fluorine atom ([F]) + [CH]=S  111.5

## CC#CCC(O)=CCO

bond  radicals formed                             enthalpy of homolysis (kcal/mol)
C-H   CC#C[CH]C(O)=CCO + hydrogen atom ([H])      80.2
C-O   [CH2]C=C(O)CC#CC + hydroxyl radical ([OH])  81.1
C-H   CC#CCC(O)=C[CH]O + hydrogen atom ([H])      81.5
O-H   CC#CCC([O])=CCO + hydrogen atom ([H])       83.8
C-H   [CH2]C#CCC(O)=CCO + hydrogen atom ([H])     91.0
C-C   [CH2]C#CC + O[C]=CCO                        92.2
C-C   [CH]=C(O)CC#CC + [CH2]O                     102.3
O-H   CC#CCC(O)=CC[O] + hydrogen atom ([H])       103.6
C-C   [C]#CC + [CH2]C(O)=CCO                      111.4
C-H   CC#CCC(O)=[C]CO + hydrogen atom ([H])       113.1
C-O   CC#CC[C]=CCO + hydroxyl radical ([OH])      113.4
C-C   methyl radical ([CH3]) + [C]#CCC(O)=CCO     125.7